# Conformers (computed, gas phase, atoms numbered as in the SMILES, hydrogens last, ±0.1 kcal/mol)

## CC(C)[C@@H](CC=O)CB(O)O

conformer,shape,energy above the lowest (kcal/mol)
1,C1-C2-C4-C5 53°; C2-C4-C5-C6 63°; C4-C5-C6-O7 88°; C2-C4-C8-B9 -177°; C4-C8-B9-O10 -96°; hydrogen bond O11-H···O7 1.91 Å,0.00
2,C1-C2-C4-C5 83°; C2-C4-C5-C6 -65°; C4-C5-C6-O7 125°; C2-C4-C8-B9 -64°; C4-C8-B9-O10 -71°,5.21
3,C1-C2-C4-C5 -68°; C2-C4-C5-C6 -165°; C4-C5-C6-O7 7°; C2-C4-C8-B9 -69°; C4-C8-B9-O10 -52°,6.03
4,C1-C2-C4-C5 167°; C2-C4-C5-C6 -68°; C4-C5-C6-O7 -7°; C2-C4-C8-B9 71°; C4-C8-B9-O10 51°,6.27

## CC(C)C(CC=O)CC=O

conformer,shape,energy above the lowest (kcal/mol)
1,C1-C2-C4-C5 74°; C2-C4-C5-C6 74°; C4-C5-C6-O7 4°; C2-C4-C8-C9 -163°; C4-C8-C9-O10 -106°,0.00
2,C1-C2-C4-C5 -64°; C2-C4-C5-C6 176°; C4-C5-C6-O7 108°; C2-C4-C8-C9 -148°; C4-C8-C9-O10 6°,0.23
3,C1-C2-C4-C5 -176°; C2-C4-C5-C6 -64°; C4-C5-C6-O7 -6°; C2-C4-C8-C9 -94°; C4-C8-C9-O10 -11°,0.81
4,C1-C2-C4-C5 -177°; C2-C4-C5-C6 94°; C4-C5-C6-O7 11°; C2-C4-C8-C9 -171°; C4-C8-C9-O10 -109°,0.94
5,C1-C2-C4-C5 79°; C2-C4-C5-C6 73°; C4-C5-C6-O7 6°; C2-C4-C8-C9 -64°; C4-C8-C9-O10 129°,1.24

## CC(C)[C@@H](CC=O)COC(F)(F)F

conformer,shape,energy above the lowest (kcal/mol)
1,C1-C2-C4-C5 68°; C2-C4-C5-C6 -164°; C4-C5-C6-O7 4°; C2-C4-C8-O9 -58°; C4-C8-O9-C10 -180°,0.00
2,C1-C2-C4-C5 -75°; C2-C4-C5-C6 -73°; C4-C5-C6-O7 -4°; C2-C4-C8-O9 168°; C4-C8-O9-C10 174°,0.82
3,C1-C2-C4-C5 66°; C2-C4-C5-C6 -161°; C4-C5-C6-O7 1°; C2-C4-C8-O9 56°; C4-C8-O9-C10 -179°,0.94
4,C1-C2-C4-C5 172°; C2-C4-C5-C6 -162°; C4-C5-C6-O7 4°; C2-C4-C8-O9 -77°; C4-C8-O9-C10 172°,0.98
5,C1-C2-C4-C5 174°; C2-C4-C5-C6 61°; C4-C5-C6-O7 2°; C2-C4-C8-O9 -179°; C4-C8-O9-C10 -179°,1.14

## CC(C)[C@@H](CC=O)Cc1ccc(F)cc1

conformer,shape,energy above the lowest (kcal/mol)
1,C1-C2-C4-C5 -55°; C2-C4-C5-C6 -160°; C4-C5-C6-O7 5°; C2-C4-C8-C9 65°; C4-C8-C9-C10 72°,0.00
2,C1-C2-C4-C5 -73°; C2-C4-C5-C6 -72°; C4-C5-C6-O7 -7°; C2-C4-C8-C9 168°; C4-C8-C9-C10 113°,0.60
3,C1-C2-C4-C5 70°; C2-C4-C5-C6 -163°; C4-C5-C6-O7 -117°; C2-C4-C8-C9 60°; C4-C8-C9-C10 72°,1.00
4,C1-C2-C4-C5 71°; C2-C4-C5-C6 -147°; C4-C5-C6-O7 25°; C2-C4-C8-C9 178°; C4-C8-C9-C10 101°,1.26
5,C1-C2-C4-C5 -67°; C2-C4-C5-C6 -156°; C4-C5-C6-O7 -147°; C2-C4-C8-C9 171°; C4-C8-C9-C10 106°,1.51

## CC(C)[C@@H](CC=O)Cc1ccc(N)cc1

conformer,shape,energy above the lowest (kcal/mol)
1,C1-C2-C4-C5 -75°; C2-C4-C5-C6 -73°; C4-C5-C6-O7 -5°; C2-C4-C8-C9 169°; C4-C8-C9-C10 112°,0.00
2,C1-C2-C4-C5 50°; C2-C4-C5-C6 62°; C4-C5-C6-O7 3°; C2-C4-C8-C9 -175°; C4-C8-C9-C10 -72°,0.26
3,C1-C2-C4-C5 50°; C2-C4-C5-C6 -172°; C4-C5-C6-O7 -126°; C2-C4-C8-C9 -62°; C4-C8-C9-C10 91°,0.63
4,C1-C2-C4-C5 51°; C2-C4-C5-C6 56°; C4-C5-C6-O7 94°; C2-C4-C8-C9 171°; C4-C8-C9-C10 102°,1.10
5,C1-C2-C4-C5 -41°; C2-C4-C5-C6 -167°; C4-C5-C6-O7 -116°; C2-C4-C8-C9 -62°; C4-C8-C9-C10 97°,1.15

## CC(C)[C@@H](CC=O)Cc1ccc([N+](=O)[O-])cc1

conformer,shape,energy above the lowest (kcal/mol)
1,C1-C2-C4-C5 -55°; C2-C4-C5-C6 -160°; C4-C5-C6-O7 4°; C2-C4-C8-C9 66°; C4-C8-C9-C10 72°,0.00
2,C1-C2-C4-C5 161°; C2-C4-C5-C6 -72°; C4-C5-C6-O7 -6°; C2-C4-C8-C9 167°; C4-C8-C9-C10 112°,0.88
3,C1-C2-C4-C5 -55°; C2-C4-C5-C6 -162°; C4-C5-C6-O7 -114°; C2-C4-C8-C9 60°; C4-C8-C9-C10 71°,1.33
4,C1-C2-C4-C5 179°; C2-C4-C5-C6 -172°; C4-C5-C6-O7 8°; C2-C4-C8-C9 -72°; C4-C8-C9-C10 80°,1.54
5,C1-C2-C4-C5 166°; C2-C4-C5-C6 -158°; C4-C5-C6-O7 4°; C2-C4-C8-C9 75°; C4-C8-C9-C10 -121°,1.59